**Proton affinities, computed (isolated molecules, 298.15 K, ±2 kJ/mol)**

FC1CCN(Br)C1:

ion formed        atom  proton affinity (kJ/mol)
FC1CC[NH+](Br)C1  N     887.8

CC(=O)NCCc1cccc(C(C)(C)C)c1:

ion formed                       atom  proton affinity (kJ/mol)
CC(=[OH+])NCCc1cccc(C(C)(C)C)c1  O     917.8

O=C1OC(F)CC1C1CC1:

ion formed             atom  proton affinity (kJ/mol)
[OH+]=C1OC(F)CC1C1CC1  O     824.3

O=C(O)NS:

ion formed     atom  proton affinity (kJ/mol)
OC(=[OH+])NS   O     809.4
O=C(O)N[SH2+]  S     756.0
O=C([OH2+])NS  O     708.0

CSc1cocc1N(C)C:

ion formed          atom  proton affinity (kJ/mol)
CSc1cocc1[NH+](C)C  N     935.5